Bonds broken and formed (calculated, isolated molecules, 298.15 K, bond dissociation enthalpies in kcal/mol, machine-learned potential, ±0.6 kcal/mol):

O=C(O)Cc1cccc(CCl)c1 + C -> COC(=O)Cc1cccc(CCl)c1 + [H][H]: ΔH 22.2 kcal/mol
  broken: O-H in O=C(O)Cc1cccc(CCl)c1 109.1, C-H in C 104.7
  formed: O-C in COC(=O)Cc1cccc(CCl)c1 87.5, H-H in [H][H] 104.1